Calculated positions (Å), molecules relaxed and distorted. Atoms in the order of the SMILES, hydrogens last

# C#CC[C@H]1C[C@H]1/C=C/C(=O)OC

0.340 eV higher:
atom x y z
C1 -3.053 -0.694 1.867
C2 -2.255 -1.460 1.405
C3 -1.298 -2.400 0.814
C4 0.114 -2.278 1.432
C5 1.253 -2.633 0.572
C6 1.011 -1.132 0.909
C7 0.599 -0.227 -0.134
C8 0.919 1.066 -0.155
C9 0.468 1.927 -1.280
O10 -0.178 1.559 -2.236
O11 0.840 3.207 -1.142
C12 0.473 4.073 -2.204
H13 -3.676 -0.055 2.349
H14 -1.250 -2.298 -0.256
H15 -1.659 -3.417 1.004
H16 0.166 -2.440 2.466
H17 2.121 -3.092 1.079
H18 1.115 -2.848 -0.455
H19 1.652 -0.703 1.670
H20 0.008 -0.581 -0.939
H21 1.536 1.546 0.621
H22 0.861 5.021 -1.864
H23 -0.627 4.062 -2.248
H24 0.876 3.758 -3.103

Relaxed:
atom x y z
C1 -3.026 -0.702 1.896
C2 -2.256 -1.483 1.396
C3 -1.297 -2.418 0.810
C4 0.089 -2.254 1.391
C5 1.292 -2.589 0.574
C6 1.007 -1.142 0.929
C7 0.595 -0.218 -0.130
C8 0.926 1.076 -0.170
C9 0.469 1.918 -1.291
O10 -0.176 1.543 -2.241
O11 0.869 3.193 -1.128
C12 0.463 4.074 -2.178
H13 -3.709 -0.013 2.326
H14 -1.274 -2.278 -0.271
H15 -1.638 -3.439 0.982
H16 0.151 -2.465 2.450
H17 2.134 -3.067 1.051
H18 1.127 -2.871 -0.457
H19 1.632 -0.709 1.697
H20 -0.007 -0.599 -0.947
H21 1.522 1.547 0.599
H22 0.838 5.052 -1.900
H23 -0.622 4.088 -2.262
H24 0.886 3.754 -3.126

# CP(C)C(=N)CS

0.171 eV higher:
atom x y z
C1 0.753 0.990 -1.557
P2 0.309 -0.708 -1.121
C3 -1.507 -0.607 -1.119
C4 0.755 -0.675 0.647
N5 1.985 -0.729 1.014
C6 -0.260 -0.575 1.762
S7 -0.798 1.157 1.950
H8 0.168 1.732 -0.931
H9 0.499 1.173 -2.618
H10 1.799 1.162 -1.395
H11 -1.866 0.258 -0.548
H12 -1.821 -0.478 -2.113
H13 -1.993 -1.547 -0.767
H14 2.608 -0.787 0.237
H15 -1.158 -1.143 1.531
H16 0.183 -0.921 2.693
H17 0.349 1.649 2.263

Relaxed:
atom x y z
C1 0.732 1.021 -1.557
P2 0.320 -0.719 -1.119
C3 -1.512 -0.605 -1.110
C4 0.767 -0.666 0.675
N5 1.990 -0.717 1.044
C6 -0.263 -0.567 1.765
S7 -0.837 1.148 1.965
H8 0.176 1.733 -0.949
H9 0.502 1.177 -2.610
H10 1.800 1.182 -1.419
H11 -1.880 0.237 -0.525
H12 -1.835 -0.484 -2.144
H13 -1.947 -1.532 -0.739
H14 2.613 -0.795 0.239
H15 -1.159 -1.141 1.536
H16 0.165 -0.922 2.698
H17 0.369 1.651 2.249

# C=CC/C=C/C=C\C=C/CO

11.890 eV higher:
atom x y z
C1 -2.926 3.415 -3.160
C2 -1.917 2.876 -2.320
C3 -1.066 1.741 -2.438
C4 -1.184 0.542 -1.412
C5 -0.431 0.070 -0.885
C6 -0.602 -0.911 0.273
C7 0.165 -1.607 1.071
C8 1.605 -1.136 1.231
C9 2.496 -1.671 2.030
C10 2.186 -2.804 2.888
O11 2.672 -2.068 4.275
H12 -3.262 2.920 -4.029
H13 -3.334 4.475 -2.806
H14 -1.578 3.345 -1.167
H15 -0.021 1.909 -2.609
H16 -1.474 1.397 -3.504
H17 -2.257 0.289 -1.662
H18 0.642 0.398 -0.962
H19 -1.801 -1.290 0.279
H20 -0.254 -2.256 1.933
H21 1.929 -0.553 0.568
H22 3.573 -1.435 1.925
H23 1.218 -3.071 2.932
H24 3.051 -3.750 2.774
H25 2.264 -1.480 4.488

Relaxed:
atom x y z
C1 -2.860 3.463 -2.966
C2 -1.881 2.962 -2.216
C3 -1.105 1.720 -2.555
C4 -1.335 0.641 -1.541
C5 -0.380 0.119 -0.757
C6 -0.655 -0.902 0.234
C7 0.236 -1.478 1.070
C8 1.652 -1.170 1.127
C9 2.555 -1.730 1.953
C10 2.290 -2.762 3.001
O11 2.677 -2.298 4.291
H12 -3.148 2.995 -3.898
H13 -3.399 4.350 -2.668
H14 -1.619 3.447 -1.282
H15 -0.038 1.947 -2.600
H16 -1.410 1.375 -3.546
H17 -2.357 0.290 -1.432
H18 0.636 0.480 -0.868
H19 -1.689 -1.223 0.300
H20 -0.141 -2.228 1.753
H21 2.017 -0.417 0.440
H22 3.583 -1.394 1.895
H23 1.246 -3.078 3.003
H24 2.901 -3.644 2.821
H25 2.228 -1.463 4.444

# CC(C)(C)CO/C=C/C#N

Relaxed:
atom x y z
C1 1.734 -0.957 0.903
C2 0.315 -1.139 0.370
C3 -0.538 -1.867 1.405
C4 0.341 -1.933 -0.932
C5 -0.329 0.219 0.138
O6 0.433 0.944 -0.827
C7 -0.006 2.161 -1.147
C8 -1.092 2.787 -0.660
C9 -1.409 4.094 -1.124
N10 -1.681 5.159 -1.494
H11 1.729 -0.391 1.836
H12 2.358 -0.428 0.185
H13 2.187 -1.929 1.101
H14 -1.560 -2.001 1.049
H15 -0.571 -1.319 2.347
H16 -0.121 -2.853 1.605
H17 0.780 -2.916 -0.763
H18 0.930 -1.421 -1.692
H19 -0.668 -2.077 -1.321
H20 -1.351 0.098 -0.237
H21 -0.360 0.792 1.069
H22 0.629 2.635 -1.883
H23 -1.748 2.346 0.073

2.920 eV higher:
atom x y z
C1 1.734 -0.957 0.903
C2 0.315 -1.139 0.370
C3 -0.538 -1.867 1.405
C4 0.341 -1.933 -0.932
C5 -0.329 0.219 0.138
O6 0.433 0.944 -0.827
C7 -0.196 2.019 -0.926
C8 -1.092 2.787 -0.660
C9 -1.409 4.094 -1.124
N10 -1.681 5.159 -1.494
H11 1.729 -0.391 1.836
H12 2.358 -0.428 0.185
H13 2.187 -1.929 1.101
H14 -1.560 -2.001 1.049
H15 -0.571 -1.319 2.347
H16 -0.121 -2.853 1.605
H17 0.780 -2.916 -0.763
H18 0.930 -1.421 -1.692
H19 -0.668 -2.077 -1.321
H20 -1.351 0.098 -0.237
H21 -0.360 0.792 1.069
H22 0.629 2.635 -1.883
H23 -1.748 2.346 0.073